Vibrations of C[P@@](CN)[C@@](C)(CF)[C@]1(N)C[C@@H](NS(=O)(=O)c2csnn2)C1, C11H21FN5O2PS2 (calculated, gas phase, harmonic)

Frequencies (harmonic, cm-1): 17, 20, 48, 56, 65, 84, 94, 96, 124, 140, 156, 168, 183, 196, 218, 222, 232, 256, 278, 287, 292, 295, 310, 323, 326, 331, 367, 372, 383, 401, 433, 439, 452, 472, 510, 522, 555, 567, 589, 624, 677, 692, 695, 723, 780, 784, 792, 821, 831, 839, 868, 874, 893, 898, 908, 918, 919, 950, 960, 972, 977, 986, 1010, 1028, 1046, 1084, 1090, 1103, 1112, 1116, 1138, 1187, 1202, 1210, 1222, 1225, 1268, 1277, 1280, 1292, 1294, 1305, 1316, 1324, 1327, 1329, 1384, 1404, 1413, 1423, 1456, 1462, 1468, 1475, 1476, 1481, 1483, 1500, 1516, 1517, 1660, 1664, 3027, 3035, 3050, 3059, 3067, 3071, 3104, 3109, 3110, 3113, 3122, 3130, 3134, 3137, 3143, 3269, 3498, 3501, 3506, 3588, 3588
Zero-point energy: 214.7 kcal/mol
Entropy at 298.15 K (vibrations below 60 cm^-1 counted as 60): 677.3 J/(mol K)
Rotational constants (GHz): 0.392, 0.117, 0.106